## Enthalpies of homolysis (computed, gas phase, 298.15 K, some bonds left out, ±2 kJ/mol)

### CC(=O)NN1CCC(C(C)=O)C1

bond: radicals formed; enthalpy of homolysis (kJ/mol)
C-H: [CH2]C(=O)NN1CCC(C(C)=O)C1 + hydrogen atom, [H]; 411
C-H: CC(=O)NN1C[CH]C(C(C)=O)C1 + hydrogen atom, [H]; 411
C-H: [CH2]C(=O)C1CCN(NC(C)=O)C1 + hydrogen atom, [H]; 401
C-H: CC(=O)NN1[CH]C(C(C)=O)CC1 + hydrogen atom, [H]; 389
C-H: CC(=O)NN1[CH]CC(C(C)=O)C1 + hydrogen atom, [H]; 388
C-H: CC(=O)NN1CC[C](C(C)=O)C1 + hydrogen atom, [H]; 366
C-C: methyl radical, [CH3] + CC(=O)C1CCN(N[C]=O)C1; 366
C-C: CC(=O)NN1CCC([C]=O)C1 + methyl radical, [CH3]; 353
N-H: CC(=O)[N]N1CCC(C(C)=O)C1 + hydrogen atom, [H]; 338
C-C: CC(=O)NN1C[CH]CC1 + acetyl radical, C[C]=O; 337
C-N: acetyl radical, C[C]=O + CC(=O)C1CCN([NH])C1; 319
N-N: CC([NH])=O + CC(=O)C1CC[N]C1; 290

### Cc1n[nH]cc1Cl

C-H: Cc1n[nH][c]c1Cl + hydrogen atom, [H]; 505
C-C: methyl radical, [CH3] + Clc1[c]n[nH]c1; 469
N-H: CC1=N[N]C=C1Cl + hydrogen atom, [H]; 433
C-H: [CH2]c1n[nH]cc1Cl + hydrogen atom, [H]; 386

### CS(=O)(=O)C1=CCCC1[SiH3]

C-H: CS(=O)(=O)C1=[C]CCC1[SiH3] + hydrogen atom, [H]; 486
C-H: [CH2]S(=O)(=O)C1=CCCC1[SiH3] + hydrogen atom, [H]; 437
C-H: CS(=O)(=O)C1=CC[CH]C1[SiH3] + hydrogen atom, [H]; 398
Si-H: CS(=O)(=O)C1=CCCC1[SiH2] + hydrogen atom, [H]; 389
C-S: C[S](=O)=O + [SiH3]C1[C]=CCC1; 357
C-H: CS(=O)(=O)C1=C[CH]CC1[SiH3] + hydrogen atom, [H]; 346
C-H: CS(=O)(=O)C1=CCC[C]1[SiH3] + hydrogen atom, [H]; 344
C-S: methyl radical, [CH3] + O=[S](=O)C1=CCCC1[SiH3]; 303
C-Si: CS(=O)(=O)C1=CCC[CH]1 + [SiH3]; 298